Conformers of CC(C)[C@H]1CC[C@H]([N+](=O)[O-])C1, computed (gas phase, atoms numbered as in the SMILES, hydrogens last, machine-learned potential, ±0.4 kJ/mol):

conformer	shape	relative energy (kJ/mol)
1	C1-C2-C4-C5 61°; C6-C7-N8-O9 103°	0.0
2	C1-C2-C4-C5 -177°; C6-C7-N8-O9 114°	0.1
3	C1-C2-C4-C5 177°; C6-C7-N8-O9 -66°	5.5
4	C1-C2-C4-C5 68°; C6-C7-N8-O9 -65°	5.6
5	C1-C2-C4-C5 -65°; C6-C7-N8-O9 149°	6.4